Calculated electron affinities of radicals (isolated molecules, 298.15 K, ±2 kJ/mol)

| radical | anion | electron affinity (kJ/mol) |
| --- | --- | --- |
| [C]#CC1CCCCC1C | [C-]#CC1CCCCC1C | 286.9 |
| COC(=O)C1=NN=C[N]1 | COC(=O)c1nnc[n-]1 | 379.1 |